# Conformers of C#CC[C@H]1CCC=C[C@@H]1N (computed, gas phase, atoms numbered as in the SMILES, hydrogens last, ±0.4 kJ/mol)

conformer	shape	energy above the lowest (kJ/mol)
1	C2-C3-C4-C5 65°; C8-C9-N10-H22 63°	0.0
2	C2-C3-C4-C5 -58°; C8-C9-N10-H22 -49°	0.2
3	C2-C3-C4-C5 -63°; C8-C9-N10-H22 173°	2.9
4	C2-C3-C4-C5 65°; C8-C9-N10-H22 177°	3.5
5	C2-C3-C4-C5 169°; C8-C9-N10-H22 178°	5.7